Calculated conformers (isolated molecules, atoms numbered as in the SMILES, hydrogens last, ±0.1 kcal/mol)

CO/C(Cc1cccs1)=N/CC(F)(F)F:

conformer: shape | ΔE (kcal/mol)
1: C1-O2-C3-C4 177°; O2-C3-C4-C5 -96°; C3-C4-C5-C6 -122°; C3-N10-C11-C12 102°; N10-C11-C12-F13 57° | 0.00
2: C1-O2-C3-C4 177°; O2-C3-C4-C5 -99°; C3-C4-C5-C6 -2°; C3-N10-C11-C12 -149°; N10-C11-C12-F13 61° | 0.10
3: C1-O2-C3-C4 176°; O2-C3-C4-C5 -100°; C3-C4-C5-C6 -121°; C3-N10-C11-C12 -121°; N10-C11-C12-F13 -61° | 0.37
4: C1-O2-C3-C4 176°; O2-C3-C4-C5 -84°; C3-C4-C5-C6 76°; C3-N10-C11-C12 101°; N10-C11-C12-F13 58° | 0.53

CO/C(Cc1cccs1)=N\CC(F)(F)F:

1: C1-O2-C3-C4 -5°; O2-C3-C4-C5 -75°; C3-C4-C5-C6 -36°; C3-N10-C11-C12 173°; N10-C11-C12-F13 60° | 0.00
2: C1-O2-C3-C4 -8°; O2-C3-C4-C5 -72°; C3-C4-C5-C6 -34°; C3-N10-C11-C12 -178°; N10-C11-C12-F13 180° | 0.01
3: C1-O2-C3-C4 -4°; O2-C3-C4-C5 -76°; C3-C4-C5-C6 -34°; C3-N10-C11-C12 169°; N10-C11-C12-F13 -180° | 0.03
4: C1-O2-C3-C4 -5°; O2-C3-C4-C5 -73°; C3-C4-C5-C6 139°; C3-N10-C11-C12 180°; N10-C11-C12-F13 61° | 0.21
5: C1-O2-C3-C4 -9°; O2-C3-C4-C5 -72°; C3-C4-C5-C6 -31°; C3-N10-C11-C12 105°; N10-C11-C12-F13 -60° | 0.46

CO/C(Cc1cccs1)=N\CCCl:

1: C1-O2-C3-C4 -6°; O2-C3-C4-C5 -74°; C3-C4-C5-C6 -31°; C3-N10-C11-C12 131°; N10-C11-C12-Cl13 -70° | 0.00
2: C1-O2-C3-C4 -7°; O2-C3-C4-C5 -73°; C3-C4-C5-C6 -31°; C3-N10-C11-C12 178°; N10-C11-C12-Cl13 180° | 0.12
3: C1-O2-C3-C4 -13°; O2-C3-C4-C5 -70°; C3-C4-C5-C6 -32°; C3-N10-C11-C12 85°; N10-C11-C12-Cl13 176° | 0.62
4: C1-O2-C3-C4 -18°; O2-C3-C4-C5 -67°; C3-C4-C5-C6 -29°; C3-N10-C11-C12 -114°; N10-C11-C12-Cl13 69° | 0.62

CO/C(Cc1cccs1)=N/CF:

1: C1-O2-C3-C4 176°; O2-C3-C4-C5 -110°; C3-C4-C5-C6 -112°; C3-N10-C11-F12 41° | 0.00
2: C1-O2-C3-C4 175°; O2-C3-C4-C5 -105°; C3-C4-C5-C6 -105°; C3-N10-C11-F12 37° | 0.03
3: C1-O2-C3-C4 174°; O2-C3-C4-C5 -90°; C3-C4-C5-C6 -121°; C3-N10-C11-F12 65° | 0.50
4: C1-O2-C3-C4 177°; O2-C3-C4-C5 -69°; C3-C4-C5-C6 -72°; C3-N10-C11-F12 -60° | 0.92
5: C1-O2-C3-C4 176°; O2-C3-C4-C5 -91°; C3-C4-C5-C6 56°; C3-N10-C11-F12 64° | 1.05